Electron affinities of radicals, calculated (isolated molecules, 298.15 K, machine-learned potential, ±0.5 kcal/mol)

radical: anion; electron affinity (kcal/mol)
- [CH2]C(=O)OCON=O: [CH2-]C(=O)OCON=O; 51.7